Calculated bond lengths and angles (isolated molecules, atoms numbered as in the SMILES, hydrogens last)

**Cl[C@H]1CCC[C@@H](C2CC2)C1**

bond,length (Å)
Cl1-C2,1.798
C2-C3,1.516
C3-C4,1.527
C4-C5,1.524
C5-C6,1.527
C6-C7,1.505
C7-C8,1.500
C8-C9,1.506
C6-C10,1.530
C10-C2,1.516
C9-C7,1.500
C2-H11,1.090
C3-H12,1.093
C3-H13,1.089
C4-H14,1.090
C4-H15,1.094
C5-H16,1.095
C5-H17,1.091
C6-H18,1.098
C7-H19,1.084
C8-H20,1.081
C8-H21,1.079
C9-H22,1.081
C9-H23,1.079
C10-H24,1.090
C10-H25,1.094

angle,value (degrees)
Cl1-C2-C3,109.9
Cl1-C2-C10,109.8
C3-C2-C10,111.9
C2-C3-C4,109.8
C3-C4-C5,111.1
C4-C5-C6,111.6
C5-C6-C7,111.6
C5-C6-C10,110.4
C7-C6-C10,110.7
C6-C7-C8,119.7
C6-C7-C9,119.7
C8-C7-C9,60.3
C7-C8-C9,59.9
C8-C9-C7,59.9

**FC(F)(F)[C@H]1CCC[C@@H](S)C1**

bond,length (Å)
F1-C2,1.340
C2-F3,1.340
C2-F4,1.340
C2-C5,1.509
C5-C6,1.527
C6-C7,1.524
C7-C8,1.526
C8-C9,1.523
C9-S10,1.816
C9-C11,1.525
C11-C5,1.529
C5-H12,1.094
C6-H13,1.093
C6-H14,1.089
C7-H15,1.090
C7-H16,1.094
C8-H17,1.095
C8-H18,1.089
C9-H19,1.094
S10-H20,1.339
C11-H21,1.089
C11-H22,1.093

angle,value (degrees)
F1-C2-F3,106.9
F1-C2-F4,106.9
F1-C2-C5,111.7
F3-C2-F4,107.0
F3-C2-C5,112.2
F4-C2-C5,111.8
C2-C5-C6,111.2
C2-C5-C11,110.7
C6-C5-C11,111.3
C5-C6-C7,110.2
C6-C7-C8,111.3
C7-C8-C9,110.9
C8-C9-S10,112.4
C8-C9-C11,111.3

**F[C@H]1CCC[C@H](S)C1**

bond,length (Å)
F1-C2,1.401
C2-C3,1.514
C3-C4,1.525
C4-C5,1.527
C5-C6,1.524
C6-S7,1.815
C6-C8,1.525
C8-C2,1.517
C2-H9,1.091
C3-H10,1.090
C3-H11,1.094
C4-H12,1.092
C4-H13,1.090
C5-H14,1.089
C5-H15,1.095
C6-H16,1.092
S7-H17,1.339
C8-H18,1.094
C8-H19,1.089

angle,value (degrees)
F1-C2-C3,108.2
F1-C2-C8,108.1
C3-C2-C8,112.6
C2-C3-C4,111.2
C3-C4-C5,111.0
C4-C5-C6,110.8
C5-C6-S7,112.5
C5-C6-C8,111.1
S7-C6-C8,111.7
C6-C8-C2,111.6

**F[C@H]1CCC[C@@H](S)C1**

bond,length (Å)
F1-C2,1.394
C2-C3,1.511
C3-C4,1.526
C4-C5,1.527
C5-C6,1.525
C6-S7,1.816
C6-C8,1.526
C8-C2,1.515
C2-H9,1.094
C3-H10,1.093
C3-H11,1.089
C4-H12,1.090
C4-H13,1.094
C5-H14,1.089
C5-H15,1.094
C6-H16,1.094
S7-H17,1.339
C8-H18,1.089
C8-H19,1.093

angle,value (degrees)
F1-C2-C3,109.4
F1-C2-C8,108.6
C3-C2-C8,112.0
C2-C3-C4,110.0
C3-C4-C5,111.2
C4-C5-C6,111.0
C5-C6-S7,112.4
C5-C6-C8,111.0
S7-C6-C8,111.9
C6-C8-C2,110.6

**N#C[C@H]1CCC[C@@H](C#N)C1**

bond,length (Å)
N1#C2,1.156
C2-C3,1.464
C3-C4,1.533
C4-C5,1.523
C5-C6,1.523
C6-C7,1.533
C7-C8,1.464
C8#N9,1.156
C7-C10,1.532
C10-C3,1.532
C3-H11,1.094
C4-H12,1.092
C4-H13,1.089
C5-H14,1.094
C5-H15,1.089
C6-H16,1.092
C6-H17,1.089
C7-H18,1.094
C10-H19,1.089
C10-H20,1.092

angle,value (degrees)
N1-C2-C3,178.8
C2-C3-C4,110.7
C2-C3-C10,110.1
C4-C3-C10,111.2
C3-C4-C5,110.4
C4-C5-C6,111.4
C5-C6-C7,110.4
C6-C7-C8,110.6
C6-C7-C10,111.2
C8-C7-C10,110.1
C7-C8-N9,178.6
C7-C10-C3,110.0

**N#C[C@H]1CCC[C@@H](C(=O)OO)C1**

bond,length (Å)
N1#C2,1.156
C2-C3,1.465
C3-C4,1.532
C4-C5,1.523
C5-C6,1.524
C6-C7,1.532
C7-C8,1.501
C8=O9,1.207
C8-O10,1.344
O10-O11,1.438
C7-C12,1.530
C12-C3,1.532
C3-H13,1.094
C4-H14,1.092
C4-H15,1.089
C5-H16,1.094
C5-H17,1.090
C6-H18,1.091
C6-H19,1.092
C7-H20,1.092
O11-H21,0.980
C12-H22,1.090
C12-H23,1.091

angle,value (degrees)
N1-C2-C3,178.8
C2-C3-C4,110.7
C2-C3-C12,110.1
C4-C3-C12,111.1
C3-C4-C5,110.3
C4-C5-C6,111.3
C5-C6-C7,110.6
C6-C7-C8,109.3
C6-C7-C12,111.0
C8-C7-C12,109.2
C7-C8-O9,126.4
C7-C8-O10,111.3
O9-C8-O10,122.3
C8-O10-O11,110.5